# Computed electron affinities of radicals (gas phase, 298.15 K, ±1.8 kJ/mol)

radical	anion	electron affinity (kJ/mol)
[C-]#[N+]CCC[O]	[C-]#[N+]CCC[O-]	229.7